Reaction thermochemistry (calculated, gas phase, 298.15 K, machine-learned potential, ±0.9 kcal/mol):

reaction: ΔH (kcal/mol), Gibbs energy of reaction (kcal/mol)
C=CC(SC=COC(C)=O)S(C)(=O)=O + [H][H] (hydrogen) -> C=CC(SCCOC(C)=O)S(C)(=O)=O: -29.2, -19.6
C=CC(SC=COC(C)=O)S(C)(=O)=O + C=CC=C (1,3-butadiene) -> C=CC(SC1CC=CCC1OC(C)=O)S(C)(=O)=O: -42.5, -27.0
C=CC(SC=COC(F)(F)F)c1ccco1 + ClCl (chlorine) -> C=CC(Cl)(SC=COC(F)(F)F)c1ccco1 + Cl (hydrogen chloride): -26.1, -25.1
C=CC(SC=COC(F)(F)F)c1ccco1 + Br (hydrogen bromide) -> C=CC(SCC(Br)OC(F)(F)F)c1ccco1: -16.7, -4.7
C=CC(SC=COC)c1ccc(N)cc1 + C (methane) -> C=CC (propene) + COC=CSCc1ccc(N)cc1: 4.7, 2.4
C=CC(SC=COC)c1ccc(N)cc1 + OO (hydrogen peroxide) -> C=CC(c1ccc(N)cc1)S(=O)C=COC + O (water): -51.8, -50.0